Computed enthalpies of isomers of C10H19N (isolated molecules, 298.15 K, machine-learned potential, ±0.2 kcal/mol):

| isomer | enthalpy above the lowest of these (kcal/mol) |
| --- | --- |
| C=C[C@@H]1CCCC[C@@H]1N(C)C | 1.7 |
| C=C[C@@H]1CCCC[C@H]1N(C)C | 0.0 |